Computed positions (Å), relaxed molecules. Atoms in the order of the SMILES, hydrogens last

O=[N+]([O-])c1ccc([C@@H]2CO2)o1

atom x y z
O1 -0.193 1.789 -3.117
N2 -0.949 0.881 -2.815
O3 -1.815 0.392 -3.530
C4 -0.830 0.315 -1.507
C5 -1.527 -0.687 -0.917
C6 -0.963 -0.805 0.387
C7 0.021 0.133 0.461
C8 0.967 0.504 1.522
C9 1.953 -0.465 2.017
O10 0.761 -0.179 2.751
O11 0.113 0.834 -0.700
H12 -2.330 -1.244 -1.362
H13 -1.248 -1.478 1.176
H14 1.189 1.561 1.603
H15 1.984 -1.447 1.564
H16 2.867 -0.102 2.469

Angles: O1–N2–O3 126°, O1–N2–C4 118°, O3–N2–C4 116°, N2–C4–C5 130°, N2–C4–O11 117°, C5–C4–O11 113°, C4–C5–C6 105°, C5–C6–C7 106°, C6–C7–C8 133°, C6–C7–O11 111°, C8–C7–O11 116°, C7–C8–C9 121°, C7–C8–O10 114°, C9–C8–O10 59°, C8–C9–O10 59°, C8–O10–C9 62°, C4–O11–C7 105°

COOC(=O)CC(N)=O

atom x y z
C1 1.732 -2.388 -0.073
O2 1.068 -2.026 1.130
O3 0.969 -0.589 1.126
C4 -0.214 -0.188 0.592
O5 -1.016 -0.923 0.084
C6 -0.331 1.303 0.761
C7 -0.884 2.072 -0.437
N8 -1.858 1.455 -1.139
O9 -0.486 3.195 -0.669
H10 1.845 -3.467 0.009
H11 2.709 -1.912 -0.130
H12 1.123 -2.143 -0.941
H13 0.625 1.741 1.025
H14 -1.016 1.465 1.597
H15 -2.212 1.926 -1.951
H16 -2.051 0.480 -0.983

Angles: C1–O2–O3 106°, O2–O3–C4 111°, O3–C4–O5 125°, O3–C4–C6 108°, O5–C4–C6 127°, C4–C6–C7 116°, C6–C7–N8 116°, C6–C7–O9 120°, N8–C7–O9 124°